One bond to hydrogen stretched or pressed, calculated positions (Å) and forces (eV/Å, ±0.009). Atoms in the order of the SMILES, hydrogens last

molecule	bond	relaxed length (Å)	length (Å)	force on H, away from its neighbour (eV/Å)	energy above the relaxed shape (eV)
CC(C)(C)/C=C\C=N\C1CC1	C3–H16	1.091	0.960	6.342	0.364
C/N=C(\C=O)CC1CCC1	C1–H11	1.090	1.418	-4.380	0.975

CC(C)(C)/C=C\C=N\C1CC1

atom x y z Fx Fy Fz
C1 3.542 -1.229 -0.065 -0.019 -0.006 -0.032
C2 2.187 -0.519 -0.098 0.002 0.110 0.099
C3 1.985 0.063 -1.500 0.005 4.411 4.086
C4 2.211 0.605 0.943 0.007 -0.053 0.016
C5 1.116 -1.543 0.227 -0.024 0.009 -0.007
C6 -0.216 -1.391 0.321 0.016 -0.047 0.012
C7 -0.990 -0.174 0.131 -0.004 0.005 -0.006
N8 -2.261 -0.200 0.263 -0.030 0.016 -0.001
C9 -2.958 1.022 0.066 0.025 -0.004 -0.001
C10 -4.326 0.916 -0.553 -0.004 -0.021 0.004
C11 -4.190 1.228 0.906 0.001 -0.006 -0.008
H12 3.734 -1.652 0.921 0.000 -0.006 0.001
H13 4.345 -0.529 -0.297 0.008 0.005 -0.001
H14 3.573 -2.038 -0.796 0.010 0.005 0.009
H15 1.045 0.603 -1.589 0.007 0.091 0.082
H16 1.984 -0.635 -2.159 0.008 -4.638 -4.326
H17 2.797 0.754 -1.735 -0.016 0.070 0.069
H18 1.285 1.175 0.954 -0.017 0.009 -0.003
H19 3.029 1.294 0.726 0.009 0.006 -0.008
H20 2.365 0.198 1.943 0.001 0.002 0.016
H21 1.487 -2.547 0.411 -0.001 -0.005 0.002
H22 -0.819 -2.257 0.568 0.014 0.023 -0.007
H23 -0.474 0.753 -0.124 0.008 0.016 0.000
H24 -2.363 1.899 -0.177 -0.008 -0.009 0.004
H25 -4.642 -0.079 -0.824 0.000 0.017 0.006
H26 -4.630 1.707 -1.220 0.001 0.000 -0.006
H27 -4.402 2.232 1.239 0.001 0.000 0.002
H28 -4.416 0.439 1.607 0.000 0.003 0.001

C/N=C(\C=O)CC1CCC1

atom x y z Fx Fy Fz
C1 -0.359 -0.900 -3.254 -3.309 -0.325 0.855
N2 0.351 -0.780 -1.985 -0.346 -0.109 -0.209
C3 0.424 0.337 -1.368 0.005 0.072 0.029
C4 -0.212 1.610 -1.846 -0.095 -0.033 -0.048
O5 -0.056 2.664 -1.273 0.027 0.037 0.032
C6 1.128 0.407 -0.045 0.064 -0.029 -0.036
C7 0.135 0.412 1.106 -0.030 0.016 -0.004
C8 -0.730 -0.848 1.336 0.006 0.007 -0.017
C9 -0.567 -0.620 2.855 0.006 -0.009 0.001
C10 0.676 0.242 2.542 0.007 0.013 0.008
H11 -1.748 -1.052 -3.015 4.282 0.457 -0.800
H12 -0.209 -0.062 -3.935 -0.283 0.013 0.067
H13 -0.010 -1.803 -3.747 -0.329 -0.077 0.089
H14 -0.849 1.554 -2.741 0.013 -0.018 0.021
H15 1.771 -0.470 0.033 -0.004 0.012 0.002
H16 1.743 1.307 -0.002 -0.010 -0.003 0.003
H17 -0.499 1.300 1.053 0.010 -0.015 0.001
H18 -1.736 -0.866 0.922 -0.006 -0.002 0.000
H19 -0.195 -1.739 1.005 -0.010 0.000 0.007
H20 -0.434 -1.494 3.488 0.004 -0.005 0.004
H21 -1.377 -0.013 3.253 -0.005 0.008 -0.001
H22 1.583 -0.364 2.538 -0.001 0.002 0.006
H23 0.846 1.139 3.134 0.002 -0.013 -0.010